## Calculated reaction energies (isolated molecules, 298.15 K, ±0.6 kcal/mol)

{"reaction": "C1COC2NCCC2C1 + chlorine, ClCl → ClC1CC2CCCOC2N1 + hydrogen chloride, Cl", "delta_h_kcal_per_mol": -36.3, "gibbs_energy_of_reaction_kcal_per_mol": -35.6}
{"reaction": "C1COC2NCCC2C1 + chlorine, ClCl → ClC12NCCC1CCCO2 + hydrogen chloride, Cl", "delta_h_kcal_per_mol": -37.1, "gibbs_energy_of_reaction_kcal_per_mol": -36.6}